Acidities, computed (gas phase, 298.15 K, machine-learned potential, ±0.5 kcal/mol):

**Nc1ccc(CO[N+](=O)[O-])cc1**

ion formed,atom,deprotonation enthalpy (kcal/mol)
[NH-]c1ccc(CO[N+](=O)[O-])cc1,N,354.7

**COC(=O)C1CC(C2CC2)OC1=O**

ion formed,atom,deprotonation enthalpy (kcal/mol)
COC(=O)[C-]1CC(C2CC2)OC1=O,C,343.6

**NCc1nc(O)cs1**

ion formed,atom,deprotonation enthalpy (kcal/mol)
NCc1nc([O-])cs1,O,344.8
[NH-]Cc1nc(O)cs1,N,379.7

**C#CC1CCCC1C#N**

ion formed,atom,deprotonation enthalpy (kcal/mol)
[C-]#CC1CCCC1C#N,C,368.5
C#CC1CCC[C-]1C#N,C,370.7

**O=C1CCCN1CO**

ion formed,atom,deprotonation enthalpy (kcal/mol)
O=C1CCCN1C[O-],O,364.4
O=C1[CH-]CCN1CO,C,368.9

**CC(=O)NCOC(=O)c1cccc(S(C)(=O)=O)c1**

ion formed,atom,deprotonation enthalpy (kcal/mol)
CC(=O)[N-]COC(=O)c1cccc(S(C)(=O)=O)c1,N,346.8
[CH2-]S(=O)(=O)c1cccc(C(=O)OCNC(C)=O)c1,C,358.5
[CH2-]C(=O)NCOC(=O)c1cccc(S(C)(=O)=O)c1,C,359.3